Geometry, calculated (isolated molecules, Å, at the energy minimum)

24
C8H14OS
C 1.5499 -0.4910 0.0113
C -3.1407 -1.8017 1.5331
H -0.8892 -1.1314 -1.0508
H 1.5588 -1.5241 -0.3223
H -2.4137 -2.3660 2.1030
H 0.6078 1.4020 -0.2409
H -4.1611 -2.1560 1.5400
H 3.0891 -0.7716 1.4246
C 0.5780 0.4052 -0.6817
H 2.3980 0.9404 1.3015
H 3.2872 0.8594 -1.7118
C 2.5729 1.4350 -2.2961
C 2.3926 -0.0871 0.9618
H -1.7193 1.1319 2.1915
C -1.3809 -0.1926 0.8050
O -1.3314 1.1409 1.3140
H 2.9558 1.5673 -3.3050
H -0.7348 -0.8418 1.4056
H 2.4222 2.4119 -1.8410
C -2.7809 -0.7191 0.8456
H -3.5151 -0.1543 0.2808
H -1.5045 0.5151 -1.2073
C -0.8506 -0.1297 -0.6169
S 1.0099 0.5570 -2.4441

Structure: C=C[C@H](O)C[C@@H](C=C)SC

31
C8H14ClNO6S
H -1.0711 -0.5596 2.9876
C -1.5029 0.2545 -0.3514
H 3.2894 0.2061 -0.3334
O -4.0721 -0.0799 2.0456
O 2.5995 0.7709 -2.4199
H 1.0477 1.0791 0.5113
H -0.2435 -0.0142 -3.8695
O 1.3464 -1.7268 -1.1537
O -0.6271 -0.6848 -0.9873
H -1.0606 1.2466 -0.3111
H 0.4281 -1.7713 1.3382
H -2.1558 -1.3122 0.9397
O -3.0209 1.7872 1.3885
H -3.8298 2.1645 1.7571
C -3.1172 0.4477 1.5410
H -2.3760 0.3082 -0.9989
N 0.6738 -0.2821 -3.5431
Cl 3.4157 0.7476 1.9409
C 1.2631 0.0094 0.4548
H 0.9857 -2.0400 -1.9927
C -0.7572 -0.1019 2.0484
C -1.8887 -0.2597 1.0299
O 0.3514 1.7987 -2.1429
H 1.2403 -0.6958 2.4634
H 3.0349 -1.2111 0.7017
S 1.1838 0.6434 -2.2764
C 0.5637 -0.7225 1.6097
C 2.7773 -0.1688 0.5438
H -0.6023 0.9617 2.2460
C 0.7546 -0.5119 -0.8920
H 1.3699 -0.2830 -4.2756

Structure: NS(=O)(=O)[C@]1(O)OC[C@H](C(=O)O)CC[C@H]1CCl

31
C8H14ClNO6S
H 3.1103 -1.9378 -0.8609
O -0.4954 0.6595 4.0338
H -2.6867 -0.6178 1.2562
O 1.6368 -0.2915 -3.3254
C 0.6823 0.1524 1.5875
C -1.7992 -0.0373 1.0065
H 1.4123 -0.0708 2.3608
H -0.4867 1.7163 -0.3895
S 1.5102 -0.9313 -2.0555
N 3.0516 -1.1835 -1.5307
C -1.5056 -0.1774 -0.4840
H -0.8874 0.4018 -3.0902
H 0.1268 1.8284 -2.8217
C -1.0133 -0.1867 3.3510
O 1.8273 1.4067 -0.8883
C -0.6547 -0.4903 1.9209
H 0.6094 1.2366 1.5062
O -2.0190 -0.9652 3.7958
O 0.7039 -2.0984 -1.9029
C -0.4454 0.8041 -0.9915
H -2.2022 -0.6833 4.7012
H 3.6669 -1.3066 -2.3234
O 1.1977 -0.4177 0.3803
H -1.2174 -1.2002 -0.7278
C -0.6972 1.2429 -2.4307
C 0.9929 0.3055 -0.7928
H 2.7348 1.0846 -0.8173
Cl -2.1511 2.2839 -2.4945
H -0.5401 -1.5724 1.8244
H -2.0317 1.0100 1.2228
H -2.4301 0.0352 -1.0204

Structure: NS(=O)(=O)[C@]1(O)OC[C@@H](C(=O)O)CC[C@@H]1CCl

34
C14H18N2
C -1.1918 -0.3383 0.5536
H -2.0560 2.1091 0.8175
C -1.3190 0.0810 -0.8916
C -1.6162 1.7148 1.7321
H 3.9832 -0.5539 0.3980
H 1.5014 -0.4102 0.3590
H 1.6867 -0.7327 3.4121
C 2.0011 -0.8396 1.2301
H -1.1363 2.5356 2.2597
C 0.1064 0.2548 2.5164
H 3.9492 -0.6666 2.1584
H -2.1799 -0.6533 0.9217
H 1.0483 -2.7899 1.0100
C -0.5406 1.3631 -2.7859
H 2.5470 -2.8106 1.9339
H -3.1341 -0.6383 -3.6757
H 2.6010 -2.6401 0.1783
C -1.6029 1.1080 -4.9802
H 3.4064 0.8118 1.3631
C -2.3832 -0.1810 -3.0482
H -0.5453 -1.2123 0.6102
C 2.0476 -2.3596 1.0748
C 3.4197 -0.2744 1.2884
H 0.2831 1.4917 -0.8052
C -0.4521 1.0225 -1.4439
H -2.4241 1.3142 2.3602
H 0.1311 2.0929 -3.2142
H -0.3009 0.5335 3.4845
N -0.6297 0.7029 1.3982
H -2.9732 -1.2305 -1.2810
N -1.6812 1.3890 -6.1012
C 1.2465 -0.4431 2.4640
C -2.2863 -0.5091 -1.7043
C -1.5059 0.7585 -3.5926

Structure: CC(C)/C=C\N(C)Cc1ccc(C#N)cc1

23
C7H14O2
C -1.1090 1.3760 0.4461
H 0.3661 0.0011 -1.8542
C 0.1570 -0.8322 0.1182
O 1.9649 -0.2979 1.6384
H 3.0179 -1.2915 0.0666
H -0.5879 1.8311 -0.3980
H -0.0368 -1.9025 -0.0239
H -0.5022 1.5881 1.3304
H -1.7819 -0.3385 -0.6652
C -2.4828 2.0108 0.6038
H -3.0992 1.8247 -0.2761
H 2.6198 -0.8978 -2.3351
H -2.4112 3.0883 0.7411
C 0.8525 -0.7338 1.4527
C -1.2040 -0.1305 0.2381
C 1.0136 -0.3153 -1.0330
H -1.7628 -0.5715 1.0693
C 1.9820 -1.3560 -1.5734
H 1.4264 -2.1641 -2.0515
O 2.7657 -1.9700 -0.5670
H -3.0044 1.5965 1.4668
H 1.5678 0.5665 -0.7054
H 0.2485 -1.0812 2.3114

Structure: CCC[C@H](C=O)CCO

26
C11H12O3
H 0.8594 -2.4522 0.2203
C -0.2069 0.0953 0.4069
H 4.5193 -1.8152 2.2215
C -3.0840 1.7399 -3.3502
H -2.1536 1.8786 -3.9025
C 3.5080 -1.4177 2.2564
H 2.9935 -3.1587 0.9743
O -2.9267 2.1022 -1.9895
C -0.9894 1.1523 0.8932
O 3.0794 -1.5261 3.5996
H 2.2417 -1.0466 3.6242
H 0.2598 -1.0793 -1.3320
H -0.8713 1.4489 1.9254
O 1.0153 -0.0467 2.4113
C -1.2446 0.3662 -1.7682
H -3.4147 0.7048 -3.4447
C -2.0207 1.4072 -1.2654
H -3.8446 2.4022 -3.7480
C 0.7651 -0.5497 1.3217
C 2.6234 -2.2009 1.3201
H -2.5011 2.6103 0.4354
H -1.3252 0.0554 -2.7977
H 3.5411 -0.3709 1.9432
C -1.8881 1.7981 0.0730
C -0.3466 -0.2830 -0.9249
C 1.4115 -1.8143 0.8967

Structure: COc1ccc(C(=O)/C=C\CO)cc1